Computed geometry (isolated molecules, Å, at the energy minimum)

26
C8H15NO2
H -1.36 1.33 -2.23
H 0.77 2.62 -1.51
C -0.63 1.71 -0.19
N 1.31 2.97 0.54
H 1.84 -3.76 1.84
C -1.70 1.57 -1.23
C -3.00 1.71 -0.98
C 0.41 -1.70 0.64
H 1.26 -1.57 1.30
H -0.23 3.76 -0.61
H -3.36 1.93 0.02
H -1.08 1.92 0.79
H 1.83 2.10 0.62
H -1.39 -0.84 -0.10
H -3.74 1.61 -1.76
O 0.96 -3.95 -0.03
H 2.60 -4.87 0.68
C 2.11 -3.91 0.79
C -0.53 -0.55 0.50
C 0.33 2.83 -0.53
H -0.64 -2.95 -0.70
H -0.90 -0.23 1.48
H 1.98 3.69 0.32
H 2.78 -3.12 0.47
O 0.16 0.53 -0.11
C 0.21 -2.83 -0.04
SMILES: C=C[C@H](CN)OC/C=C/OC

28
C8H15NO3S
H -3.94 0.19 2.58
H -0.10 -2.87 0.45
H -1.52 1.30 -0.13
H 4.20 0.63 -1.85
H -2.18 -2.97 2.51
C 1.58 1.34 -0.80
H 0.02 -2.07 2.02
C -0.81 0.67 -0.69
H -1.36 0.27 -1.56
C -0.68 -2.40 1.25
O 3.60 2.82 -0.20
C 0.31 1.52 -1.16
N -1.69 -3.34 1.71
O -0.32 -0.37 0.11
H -1.25 -4.21 2.01
H 4.64 2.13 -2.71
C -1.36 -1.17 0.67
H 3.24 1.18 -3.27
H -1.50 0.08 2.47
C 3.82 1.49 -2.41
S 2.81 2.47 -1.34
C -2.11 -0.41 1.72
O 2.19 3.48 -2.14
H -4.06 -0.83 1.05
H 1.91 0.56 -0.13
C -3.44 -0.35 1.79
H 0.07 2.35 -1.82
H -2.05 -1.50 -0.12
SMILES: C=C[C@H](CN)OC/C=C/S(C)(=O)=O

32
C13H16ClNO
C -1.87 1.05 -0.94
C 2.35 -0.01 2.23
H 0.47 -0.19 -1.77
H -2.50 2.91 -0.07
H -0.29 2.04 0.18
N 2.37 -3.06 0.01
H 2.31 -2.73 2.07
H 3.79 -2.12 1.33
H -3.96 -1.14 -2.50
H 1.62 1.12 3.85
C 0.59 0.59 -1.03
O 2.65 -0.31 -0.14
H 2.75 -2.62 -0.81
C -4.55 0.74 -1.64
C -3.63 -0.25 -1.98
H 2.59 1.22 -1.42
C -2.82 2.02 -0.61
C 2.71 -2.25 1.18
H -4.88 2.63 -0.70
Cl -6.21 0.54 -2.08
C 2.09 -0.88 1.04
C -2.30 -0.09 -1.62
H 3.40 0.19 2.45
H 2.80 -3.97 0.08
H 1.01 -1.00 0.91
C -4.15 1.88 -0.95
C 1.99 0.86 -0.59
C -0.47 1.26 -0.55
H 2.00 1.63 0.19
H 0.35 0.32 2.77
C 1.39 0.51 2.99
H -1.60 -0.87 -1.87
SMILES: C=C[C@H](CN)OC/C=C/c1ccc(Cl)cc1

32
C13H16FNO
H -2.66 -1.82 -2.09
C 0.48 0.55 1.23
H -2.70 1.00 1.32
H -1.55 1.85 0.28
C -1.70 0.02 -1.64
H 5.05 0.16 1.78
H -4.31 -0.06 -2.23
C -0.77 0.08 1.17
N -3.77 -0.35 -3.04
H -1.01 -0.92 1.53
H -2.15 2.00 -2.48
H -3.64 0.47 -3.62
O -2.53 0.18 -0.49
C 4.07 -0.24 1.99
C -1.33 1.34 -2.24
C 2.70 -1.94 3.02
H -0.78 -0.51 -1.35
H 2.64 -2.83 3.62
C -2.49 -0.87 -2.59
C 1.65 -0.14 1.78
C 1.56 -1.30 2.55
H 0.76 1.07 -2.21
H 0.16 2.67 -2.93
C -1.91 0.86 0.59
H 0.59 -1.72 2.78
F 5.04 -2.00 3.20
C 2.92 0.39 1.52
H 3.01 1.29 0.93
C -0.07 1.71 -2.47
H -1.87 -1.08 -3.47
H 0.66 1.54 0.82
C 3.93 -1.39 2.73
SMILES: C=C[C@H](CN)OC/C=C/c1ccc(F)cc1

32
C13H16FNO
C -2.14 -2.95 -0.98
N 1.90 2.74 2.88
H 1.14 2.59 3.54
F -3.06 -3.84 -0.56
H 1.60 3.48 2.26
H 2.35 0.71 2.78
H 1.17 -2.67 -1.46
C -0.26 -1.11 -1.84
H -0.43 -1.23 1.19
H 1.35 0.24 0.58
H 1.75 1.69 -2.22
H -3.62 -1.47 -1.39
C 2.14 1.54 2.10
H 3.03 1.70 1.49
H -0.52 -4.31 -0.68
C 0.04 1.86 -0.88
C 1.01 1.11 1.16
H -0.83 1.27 -0.58
C -0.81 -3.32 -1.00
C -2.57 -1.70 -1.40
C 0.79 -0.15 -2.25
C -0.26 0.76 1.87
C 0.13 -2.39 -1.44
H -0.71 1.55 2.46
O 0.80 2.21 0.27
C -1.62 -0.79 -1.83
C 0.90 1.13 -1.86
H -1.94 0.18 -2.18
H -0.32 2.80 -1.30
H -1.75 -0.65 2.34
C -0.84 -0.43 1.80
H 1.56 -0.55 -2.89
SMILES: C=C[C@H](CN)OC/C=C\c1ccc(F)cc1

21
C7H11BrO2
H -0.51 2.45 -0.03
C 1.45 -0.62 0.47
H -1.68 -2.38 0.97
O 0.15 -1.18 0.36
C 2.06 -0.41 -0.88
C -2.04 -1.11 -0.43
H -1.78 -1.74 -1.28
H -1.58 0.33 1.92
H 2.04 -1.27 -1.55
H -2.88 -0.48 -0.70
H 3.03 0.78 -2.35
O -2.46 -1.91 0.67
H -0.50 0.28 -0.96
H 2.04 -1.35 1.03
C -0.84 -0.25 -0.07
C 2.60 0.70 -1.36
C -0.94 2.05 0.88
H 1.43 0.31 1.03
C -1.15 0.74 1.01
H -1.19 2.75 1.67
Br 2.75 2.32 -0.40
SMILES: C=C[C@H](CO)OC/C=C\Br